Calculated reaction thermochemistry (gas phase, 298.15 K, from a machine-learned potential, ±0.7 kcal/mol):

reaction	type	heat of reaction (kcal/mol)	ΔG (kcal/mol)
CN(CN)C(=O)CC(=O)O + ClCl (chlorine) = NCN(CCl)C(=O)CC(=O)O + Cl (hydrogen chloride)	chlorination of a saturated carbon	-29.3	-28.5
CN(CN)C(=O)CC(=O)O + C (methane) = CC(=O)N(C)CN + CC(=O)O (acetic acid)	exchange of groups with methane	1.7	-1.6
CN(CN)C(=O)CC(=O)O + ClCl (chlorine) = CN(C(=O)CC(=O)O)C(N)Cl + Cl (hydrogen chloride)	chlorination of a saturated carbon	-31.7	-30.5
CN(CN)C(=O)CC(=O)O + CO (methanol) = COC(=O)CC(=O)N(C)CN + O (water)	esterification with methanol	-4.7	-3.2
CN(CN)C(=O)CC(=O)O + O (water) = CNCN + O=C(O)CC(=O)O (malonic acid)	hydrolysis of the C(=O)-N bond	9.3	7.8
CN(CN)C(=O)CC(=O)O + C (methane) = CCC(=O)N(C)CN + O=CO (formic acid)	exchange of groups with methane	9.4	6.6
CN(CN)C(=O)CC(=O)O + CN (methylamine) = CNC(=O)CC(=O)N(C)CN + O (water)	condensation of the acid with methylamine	-9.3	-8.7
CN(CN)C(=O)CC(=O)O = CC(=O)N(C)CN + O=C=O (carbon dioxide)	loss of carbon dioxide	-7.4	-18.6